## Bond strengths (computed, isolated molecules, 298.15 K, machine-learned potential, ±2 kJ/mol)

### C[Si](C)(C)OC=CC=O

bond	radicals formed	bond dissociation enthalpy (kJ/mol)
C-O	C[Si](C)(C)[O] + [CH]=CC=O	478
C-H	C[Si](C)(C)OC=[C]C=O + [H] (hydrogen atom)	475
C-H	C[Si](C)(C)O[C]=CC=O + [H] (hydrogen atom)	444
O-Si	C[Si](C)C + [O]C=CC=O	430
C-H	[CH2][Si](C)(C)OC=CC=O + [H] (hydrogen atom)	424
C-C	[CH]=CO[Si](C)(C)C + [CH]=O (formyl radical)	422
C-Si	[CH3] (methyl radical) + C[Si](C)OC=CC=O	396
C-H	C[Si](C)(C)OC=C[C]=O + [H] (hydrogen atom)	375

### CS(=O)(=O)CC=Cc1cccc(C=O)c1

bond	radicals formed	bond dissociation enthalpy (kJ/mol)
C-C	[CH]=CCS(C)(=O)=O + O=Cc1c[c]ccc1	491
C-H	CS(=O)(=O)CC=Cc1cc[c]c(C=O)c1 + [H] (hydrogen atom)	476
C-H	CS(=O)(=O)CC=Cc1[c]c(C=O)ccc1 + [H] (hydrogen atom)	474
C-H	CS(=O)(=O)CC=Cc1c[c]cc(C=O)c1 + [H] (hydrogen atom)	474
C-H	CS(=O)(=O)CC=Cc1[c]ccc(C=O)c1 + [H] (hydrogen atom)	471
C-H	CS(=O)(=O)C[C]=Cc1cccc(C=O)c1 + [H] (hydrogen atom)	463
C-H	CS(=O)(=O)CC=[C]c1cccc(C=O)c1 + [H] (hydrogen atom)	439
C-C	[CH2]S(C)(=O)=O + [CH]=Cc1cccc(C=O)c1	439
C-H	[CH2]S(=O)(=O)CC=Cc1cccc(C=O)c1 + [H] (hydrogen atom)	437
C-C	CS(=O)(=O)CC=Cc1c[c]ccc1 + [CH]=O (formyl radical)	414
C-H	CS(=O)(=O)CC=Cc1cccc([C]=O)c1 + [H] (hydrogen atom)	382
C-H	CS(=O)(=O)[CH]C=Cc1cccc(C=O)c1 + [H] (hydrogen atom)	349
C-S	[CH3] (methyl radical) + O=Cc1cccc(C=CC[S](=O)=O)c1	303
C-S	C[S](=O)=O + [CH2]C=Cc1cccc(C=O)c1	226

### NNC(=S)NCc1ccccc1

bond	radicals formed	bond dissociation enthalpy (kJ/mol)
C-H	NNC(=S)NCc1[c]cccc1 + [H] (hydrogen atom)	472
C-H	NNC(=S)NCc1cc[c]cc1 + [H] (hydrogen atom)	470
C-H	NNC(=S)NCc1c[c]ccc1 + [H] (hydrogen atom)	469
N-H	NNC(=S)[N]Cc1ccccc1 + [H] (hydrogen atom)	416
C-C	[CH2]NC(=S)NN + [c]1ccccc1 (phenyl radical)	400
C-N	NN[C]=S + [NH]Cc1ccccc1	384
C-H	NNC(=S)N[CH]c1ccccc1 + [H] (hydrogen atom)	359
N-H	[NH]NC(=S)NCc1ccccc1 + [H] (hydrogen atom)	338
N-H	N[N]C(=S)NCc1ccccc1 + [H] (hydrogen atom)	320
C-N	[NH]N + S=[C]NCc1ccccc1	314
C-N	[NH]C(=S)NN + [CH2]c1ccccc1 (benzyl radical)	290
N-N	[NH2] (amino radical) + [NH]C(=S)NCc1ccccc1	263

### C=CCC=CC(=O)O

bond	radicals formed	bond dissociation enthalpy (kJ/mol)
C-H	C=CCC=[C]C(=O)O + [H] (hydrogen atom)	473
C-H	[CH]=CCC=CC(=O)O + [H] (hydrogen atom)	466
O-H	C=CCC=CC([O])=O + [H] (hydrogen atom)	458
C-H	C=CC[C]=CC(=O)O + [H] (hydrogen atom)	457
C-O	C=CCC=C[C]=O + [OH] (hydroxyl radical)	455
C-H	C=[C]CC=CC(=O)O + [H] (hydrogen atom)	454
C-C	[CH]=CCC=C + O=[C]O	442
C-C	[CH2]C=C (allyl radical) + [CH]=CC(=O)O	370
C-C	[CH]=C (vinyl radical) + [CH2]C=CC(=O)O	351
C-H	C=C[CH]C=CC(=O)O + [H] (hydrogen atom)	318

### COC(=O)C1CC(C2CC2)CCC1Cl

bond	radicals formed	bond dissociation enthalpy (kJ/mol)
C-H	COC(=O)C1CC(C2[CH]C2)CCC1Cl + [H] (hydrogen atom)	459
C-H	COC(=O)C1CC([C]2CC2)CCC1Cl + [H] (hydrogen atom)	446
C-H	COC(=O)C1[CH]C(C2CC2)CCC1Cl + [H] (hydrogen atom)	423
C-O	C[O] (methoxy radical) + O=[C]C1CC(C2CC2)CCC1Cl	422
C-H	COC(=O)C1CC(C2CC2)[CH]CC1Cl + [H] (hydrogen atom)	421
C-H	[CH2]OC(=O)C1CC(C2CC2)CCC1Cl + [H] (hydrogen atom)	419
C-H	COC(=O)C1CC(C2CC2)C[CH]C1Cl + [H] (hydrogen atom)	416
C-C	COC(=O)C1C[CH]CCC1Cl + [CH]1CC1	413
C-H	COC(=O)C1CC(C2CC2)CC[C]1Cl + [H] (hydrogen atom)	412
C-H	COC(=O)C1C[C](C2CC2)CCC1Cl + [H] (hydrogen atom)	404
C-H	COC(=O)[C]1CC(C2CC2)CCC1Cl + [H] (hydrogen atom)	384
C-C	CO[C]=O + ClC1[CH]CC(C2CC2)CC1	382
C-O	[CH3] (methyl radical) + [O]C(=O)C1CC(C2CC2)CCC1Cl	370
C-Cl	COC(=O)C1[CH]CCC(C2CC2)C1 + [Cl] (chlorine atom)	362

### C1CSCCSC1

bond	radicals formed	bond dissociation enthalpy (kJ/mol)
C-H	[CH]1CSCCSC1 + [H] (hydrogen atom)	408
C-H	[CH]1CCSCCS1 + [H] (hydrogen atom)	394
C-H	[CH]1CSCCCS1 + [H] (hydrogen atom)	387